**Bond strengths, calculated (gas phase, 298.15 K, some bonds left out, ±2 kJ/mol)**

CC(=O)NC(Br)CCO:

| bond | radicals formed | bond dissociation enthalpy (kJ/mol) |
| --- | --- | --- |
| C-Br | CC(=O)N[CH]CCO + bromine atom ([Br]) | 275.4 |
| C-C | methyl radical ([CH3]) + O=[C]NC(Br)CCO | 375.1 |
| C-C | CC(=O)N[CH]Br + [CH2]CO | 376.8 |
| C-H | CC(=O)NC(Br)C[CH]O + hydrogen atom ([H]) | 401.0 |
| C-O | [CH2]CC(Br)NC(C)=O + hydroxyl radical ([OH]) | 403.5 |
| C-N | acetyl radical (C[C]=O) + [NH]C(Br)CCO | 408.0 |
| C-H | CC(=O)N[C](Br)CCO + hydrogen atom ([H]) | 410.7 |
| C-H | [CH2]C(=O)NC(Br)CCO + hydrogen atom ([H]) | 410.9 |
| C-N | CC([NH])=O + OCC[CH]Br | 411.9 |
| C-H | CC(=O)NC(Br)[CH]CO + hydrogen atom ([H]) | 420.9 |
| O-H | CC(=O)NC(Br)CC[O] + hydrogen atom ([H]) | 442.5 |
| N-H | CC(=O)[N]C(Br)CCO + hydrogen atom ([H]) | 453.7 |

C=CC(OC=CC(=C)C)S(C)(=O)=O:

| bond | radicals formed | bond dissociation enthalpy (kJ/mol) |
| --- | --- | --- |
| C-O | C=C[CH]S(C)(=O)=O + C=C(C)C=C[O] | 174.2 |
| C-S | C=C[CH]OC=CC(=C)C + C[S](=O)=O | 216.8 |
| C-S | C=CC(OC=CC(=C)C)[S](=O)=O + methyl radical ([CH3]) | 289.8 |
| C-H | C=C[C](OC=CC(=C)C)S(C)(=O)=O + hydrogen atom ([H]) | 350.1 |
| C-H | [CH2]C(=C)C=COC(C=C)S(C)(=O)=O + hydrogen atom ([H]) | 375.1 |
| C-C | C=[C]C=COC(C=C)S(C)(=O)=O + methyl radical ([CH3]) | 379.7 |
| C-C | vinyl radical ([CH]=C) + C=C(C)C=CO[CH]S(C)(=O)=O | 410.9 |
| C-H | C=CC(OC=[C]C(=C)C)S(C)(=O)=O + hydrogen atom ([H]) | 439.6 |
| C-H | [CH2]S(=O)(=O)C(C=C)OC=CC(=C)C + hydrogen atom ([H]) | 440.0 |
| C-H | C=CC(O[C]=CC(=C)C)S(C)(=O)=O + hydrogen atom ([H]) | 464.6 |
| C-H | C=[C]C(OC=CC(=C)C)S(C)(=O)=O + hydrogen atom ([H]) | 465.1 |
| C-H | [CH]=CC(OC=CC(=C)C)S(C)(=O)=O + hydrogen atom ([H]) | 465.3 |
| C-H | [CH]=C(C)C=COC(C=C)S(C)(=O)=O + hydrogen atom ([H]) | 467.1 |
| C-C | [CH]=COC(C=C)S(C)(=O)=O + C=[C]C | 482.2 |

OCC=CC=CC1CO1:

| bond | radicals formed | bond dissociation enthalpy (kJ/mol) |
| --- | --- | --- |
| C-O | hydroxyl radical ([OH]) + [CH2]C=CC=CC1CO1 | 313.7 |
| C-H | O[CH]C=CC=CC1CO1 + hydrogen atom ([H]) | 314.8 |
| C-H | OCC=CC=C[C]1CO1 + hydrogen atom ([H]) | 368.3 |
| C-C | [CH2]O + [CH]=CC=CC1CO1 | 415.7 |
| C-H | OCC=CC=CC1[CH]O1 + hydrogen atom ([H]) | 431.6 |
| C-H | OCC=C[C]=CC1CO1 + hydrogen atom ([H]) | 439.1 |
| O-H | [O]CC=CC=CC1CO1 + hydrogen atom ([H]) | 443.0 |
| C-C | [CH]=CC=CCO + [CH]1CO1 | 456.4 |
| C-H | OCC=[C]C=CC1CO1 + hydrogen atom ([H]) | 459.9 |
| C-H | OC[C]=CC=CC1CO1 + hydrogen atom ([H]) | 462.1 |
| C-H | OCC=CC=[C]C1CO1 + hydrogen atom ([H]) | 464.1 |
| C-C | [CH]=CCO + [CH]=CC1CO1 | 494.7 |